## Conformers of CC(=O)CCC(=O)C#N, computed (isolated molecules, atoms numbered as in the SMILES, hydrogens last, machine-learned potential, ±0.1 kcal/mol)

| conformer | shape | relative energy (kcal/mol) |
| --- | --- | --- |
| 1 | C1-C2-C4-C5 167°; C2-C4-C5-C6 -68°; C4-C5-C6-O7 -9° | 0.00 |
| 2 | C1-C2-C4-C5 -174°; C2-C4-C5-C6 -57°; C4-C5-C6-O7 153° | 1.01 |
| 3 | C1-C2-C4-C5 -170°; C2-C4-C5-C6 -57°; C4-C5-C6-O7 151° | 1.03 |
| 4 | C1-C2-C4-C5 180°; C2-C4-C5-C6 -180°; C4-C5-C6-O7 0° | 1.11 |